Computed electron affinities of radicals (gas phase, 298.15 K, ±0.02 eV)

{"radical": "C[N]C(=O)OCC(N)=O", "anion": "C[N-]C(=O)OCC(N)=O", "electron_affinity_ev": 3.126}
{"radical": "CNC(=O)O[CH]C(N)=O", "anion": "CNC(=O)O[CH-]C(N)=O", "electron_affinity_ev": 1.794}
{"radical": "CNC(=O)OCC([NH])=O", "anion": "CNC(=O)OCC([NH-])=O", "electron_affinity_ev": 3.342}
{"radical": "C=C(Cl)C=CC([NH])=O", "anion": "C=C(Cl)C=CC([NH-])=O", "electron_affinity_ev": 3.157}
{"radical": "CC([O])CO[N+](=O)[O-]", "anion": "CC([O-])CO[N+](=O)[O-]", "electron_affinity_ev": 2.627}
{"radical": "C=CCC([O])C=COC", "anion": "C=CCC([O-])C=COC", "electron_affinity_ev": 2.199}
{"radical": "[CH2]C(=O)C=CCN(C)C", "anion": "[CH2-]C(=O)C=CCN(C)C", "electron_affinity_ev": 2.032}
{"radical": "O=C(OCF)[C](O)Cl", "anion": "O=C(OCF)[C-](O)Cl", "electron_affinity_ev": 1.753}